**Computed conformers of C=Cc1ccc2c(N)c[nH]c2c1 (isolated molecules, atoms numbered as in the SMILES, hydrogens last, ±0.1 kcal/mol)**

| conformer | shape | ΔE (kcal/mol) |
| --- | --- | --- |
| 1 | C1-C2-C3-C4 2°; C6-C7-N8-H18 -170° | 0.00 |
| 2 | C1-C2-C3-C4 165°; C6-C7-N8-H18 -49° | 0.40 |